Conformers (calculated, isolated molecules, atoms numbered as in the SMILES, hydrogens last, machine-learned potential, ±0.4 kJ/mol):

CC(C)N1CCC(N)CC1:

| conformer | shape | ΔE (kJ/mol) |
| --- | --- | --- |
| 1 | C1-C2-N4-C5 162°; C6-C7-N8-H23 -179°; C2 on N4 equatorial; N8 on C7 equatorial | 0.0 |
| 2 | C1-C2-N4-C5 -72°; C6-C7-N8-H23 179°; C2 on N4 equatorial; N8 on C7 axial | 3.2 |
| 3 | C1-C2-N4-C5 -59°; C6-C7-N8-H23 -180°; C2 on N4 equatorial; N8 on C7 axial | 5.7 |
| 4 | C1-C2-N4-C5 -71°; C6-C7-N8-H23 60°; C2 on N4 equatorial; N8 on C7 axial | 5.8 |
| 5 | C1-C2-N4-C5 -176°; C6-C7-N8-H23 60° | 26.5 |

CC(C)N1CCC([N+](=O)[O-])CC1:

| conformer | shape | ΔE (kJ/mol) |
| --- | --- | --- |
| 1 | C1-C2-N4-C5 -71°; C6-C7-N8-O9 -119°; C2 on N4 equatorial; N8 on C7 equatorial | 0.0 |
| 2 | C1-C2-N4-C5 59°; C6-C7-N8-O9 -60°; C2 on N4 equatorial; N8 on C7 equatorial | 2.5 |
| 3 | C1-C2-N4-C5 -172°; C6-C7-N8-O9 -59° | 23.2 |
| 4 | C1-C2-N4-C5 -172°; C6-C7-N8-O9 -65° | 23.6 |

CC1CCN(C#N)CC1:

| conformer | shape | ΔE (kJ/mol) |
| --- | --- | --- |
| 1 | differs in other angles | 0.0 |
| 2 | differs in other angles | 7.6 |
| 3 | differs in other angles | 8.4 |
| 4 | differs in other angles | 28.1 |

CC1CCN(C(=O)O)CC1:

| conformer | shape | ΔE (kJ/mol) |
| --- | --- | --- |
| 1 | C4-N5-C6-O7 3°; N5-C6-O8-H19 -179° | 0.0 |
| 2 | C4-N5-C6-O7 -179°; N5-C6-O8-H19 180° | 7.7 |
| 3 | C4-N5-C6-O7 -177°; N5-C6-O8-H19 179° | 20.1 |

CC1CCN(C(C)(C)C)CC1:

| conformer | shape | ΔE (kJ/mol) |
| --- | --- | --- |
| 1 | C4-N5-C6-C7 -63°; C1 on C2 equatorial; C6 on N5 equatorial | 0.0 |
| 2 | C4-N5-C6-C7 -63°; C1 on C2 axial; C6 on N5 equatorial | 7.8 |
| 3 | C4-N5-C6-C7 55° | 26.7 |
| 4 | C4-N5-C6-C7 178° | 29.5 |

CC1CCN(C(C)C)CC1:

| conformer | shape | ΔE (kJ/mol) |
| --- | --- | --- |
| 1 | C4-N5-C6-C7 162°; C1 on C2 equatorial; C6 on N5 equatorial | 0.0 |
| 2 | C4-N5-C6-C7 -59° | 26.5 |